Computed binding of pairs of molecules (gas phase, best geometry found, against the relaxed molecules far apart, machine-learned potential, ±0.4 kJ/mol):

pair: binding energy (kJ/mol) | closest contact
- C#C[C@@H](N)CF with acetonitrile (CC#N): 21 | H···N 2.54 Å

18
C#C[C@@H](N)CF and CC#N, binding energy 21 kJ/mol
C 1.45 -1.03 -1.35
C 1.27 -0.42 -0.33
C 1.06 0.25 0.95
N -0.25 0.89 0.99
C 1.29 -0.76 2.07
F 1.16 -0.10 3.29
H 1.62 -1.56 -2.26
H 1.81 1.04 1.06
H -0.36 1.34 1.89
H -0.98 0.19 0.92
H 2.29 -1.18 2.02
H 0.54 -1.55 2.03
C -1.64 0.84 -2.18
C -2.17 -0.22 -1.33
N -2.58 -1.04 -0.62
H -0.97 1.45 -1.59
H -1.10 0.40 -3.01
H -2.46 1.45 -2.56